Computed forces (±0.014 nN), one bond to hydrogen stretched or pressed. Atoms in the order of the SMILES, hydrogens last

molecule                      bond    relaxed length (pm)  length (pm)  force on H, away from its neighbour (nN)  energy above the relaxed shape (zJ)
C#CCC/N=C(\CCC#N)OC           C3–H15  109.1                130.9        -6.219                                    84
N#CC[C@H](N)C(=O)NC[C@H]1CO1  C9–H19  108.9                141.6        -7.286                                    161